Bond strengths, calculated (gas phase, 298.15 K, from a machine-learned potential, ±0.019 eV)

**C#CCOCCO**

| bond | radicals formed | bond dissociation enthalpy (eV) |
| --- | --- | --- |
| C-C | [C]#C + [CH2]OCCO | 5.189 |
| C-O | C#C[CH2] + [O]CCO | 3.154 |
| C-O | C#CC[O] + [CH2]CO | 3.844 |
| C-C | C#CCO[CH2] + [CH2]O | 3.726 |
| C-O | C#CCOC[CH2] + [OH] (hydroxyl radical) | 4.170 |
| C-H | [C]#CCOCCO + [H] (hydrogen atom) | 5.777 |
| C-H | C#C[CH]OCCO + [H] (hydrogen atom) | 3.666 |
| C-H | C#CCO[CH]CO + [H] (hydrogen atom) | 4.196 |
| C-H | C#CCOC[CH]O + [H] (hydrogen atom) | 4.146 |
| O-H | C#CCOCC[O] + [H] (hydrogen atom) | 4.645 |

**C#CCOCCl**

| bond | radicals formed | bond dissociation enthalpy (eV) |
| --- | --- | --- |
| C-C | [C]#C + [CH2]OCCl | 5.256 |
| C-O | C#C[CH2] + [O]CCl | 3.138 |
| C-O | C#CC[O] + [CH2]Cl | 3.795 |
| C-Cl | C#CCO[CH2] + [Cl] (chlorine atom) | 3.649 |
| C-H | [C]#CCOCCl + [H] (hydrogen atom) | 5.785 |
| C-H | C#C[CH]OCCl + [H] (hydrogen atom) | 3.807 |
| C-H | C#CCO[CH]Cl + [H] (hydrogen atom) | 4.231 |

**C#CCOCN**

| bond | radicals formed | bond dissociation enthalpy (eV) |
| --- | --- | --- |
| C-C | [C]#C + [CH2]OCN | 5.159 |
| C-O | C#C[CH2] + NC[O] | 3.107 |
| C-O | C#CC[O] + [CH2]N | 3.687 |
| C-N | C#CCO[CH2] + [NH2] (amino radical) | 3.849 |
| C-H | [C]#CCOCN + [H] (hydrogen atom) | 5.768 |
| C-H | C#C[CH]OCN + [H] (hydrogen atom) | 3.637 |
| C-H | C#CCO[CH]N + [H] (hydrogen atom) | 4.131 |
| N-H | C#CCOC[NH] + [H] (hydrogen atom) | 4.419 |

**C#CCOCN(C)C**

| bond | radicals formed | bond dissociation enthalpy (eV) |
| --- | --- | --- |
| C-C | [C]#C + [CH2]OCN(C)C | 5.169 |
| C-O | C#C[CH2] + CN(C)C[O] | 3.108 |
| C-O | C#CC[O] + [CH2]N(C)C | 3.590 |
| C-N | C#CCO[CH2] + C[N]C | 3.528 |
| C-N | C#CCOC[N]C + [CH3] (methyl radical) | 3.454 |
| C-H | [C]#CCOCN(C)C + [H] (hydrogen atom) | 5.754 |
| C-H | C#C[CH]OCN(C)C + [H] (hydrogen atom) | 3.689 |
| C-H | C#CCO[CH]N(C)C + [H] (hydrogen atom) | 4.077 |
| C-H | C#CCOCN([CH2])C + [H] (hydrogen atom) | 4.009 |